Bonds broken and formed, calculated (isolated molecules, 298.15 K, bond dissociation enthalpies in kJ/mol, ±2 kJ/mol)

CCN1CCC(Cl)C1 + ClCl → Cl + ClCCN1CCC(Cl)C1
Broken: H-C in CCN1CCC(Cl)C1 425, Cl-Cl in ClCl 242
Formed: H-Cl in Cl 431, C-Cl in ClCCN1CCC(Cl)C1 352
ΔH = 667 - 783 = -116 kJ/mol

CCN1CCC(N(C)C)C1 + N → CN(C)C1CCN(N)C1 + CC
Broken: N-C in CCN1CCC(N(C)C)C1 326, N-H in N 449
Formed: N-N in CN(C)C1CCN(N)C1 254, C-H in CC 423
ΔH = 775 - 677 = 98 kJ/mol

CCN1CCC(S)C1 + C → CCN1CCC(SC)C1 + [H][H]
Broken: S-H in CCN1CCC(S)C1 367, C-H in C 438
Formed: S-C in CCN1CCC(SC)C1 311, H-H in [H][H] 435
ΔH = 805 - 746 = 59 kJ/mol

CCN1CCCC1 + CCl → CCCN1CCCC1 + Cl
Broken: C-H in CCN1CCCC1 424, C-Cl in CCl 350
Formed: C-C in CCCN1CCCC1 374, H-Cl in Cl 431
ΔH = 774 - 805 = -31 kJ/mol